Reaction thermochemistry, calculated (isolated molecules, 298.15 K, from a machine-learned potential, ±0.9 kcal/mol)

| reaction | reaction enthalpy (kcal/mol) |
| --- | --- |
| CSCC(=O)c1cccc(NC(C)=O)c1 + methane (C) ⇌ CC(=O)Nc1cccc(C)c1 + CSCC=O | 10.3 |
| CSCC(=O)c1cccc(NC(C)=O)c1 + water (O) ⇌ CSCC(O)(O)c1cccc(NC(C)=O)c1 | -5.3 |
| CSCC(=O)c1cccc(NC(C)=O)c1 + chlorine (ClCl) ⇌ CSCC(=O)c1cccc(NC(=O)CCl)c1 + hydrogen chloride (Cl) | -26.7 |
| CSCC(=O)c1cccc(NC(C)=O)c1 + methanol (CO) ⇌ COC(O)(CSC)c1cccc(NC(C)=O)c1 | -9.0 |
| CSCC(=O)c1cccc(NC(C)=O)c1 + nitric acid (O[N+](=O)[O-]) ⇌ CSCC(=O)c1cc(NC(C)=O)cc([N+](=O)[O-])c1 + water (O) | -29.2 |
| CSCC(=O)c1cccc(NC(C)=O)c1 + methane (C) ⇌ CC(=O)Nc1cccc(C(C)=O)c1 + dimethyl sulfide (CSC) | 2.7 |
| CSCC(=O)c1cccc(NC(C)=O)c1 + nitric acid (O[N+](=O)[O-]) ⇌ CSCC(=O)c1ccc([N+](=O)[O-])c(NC(C)=O)c1 + water (O) | -29.4 |
| CSCC(=O)c1cccc(NC(C)=O)c1 + hydrogen peroxide (OO) ⇌ CC(=O)Nc1cccc(C(=O)CS(C)=O)c1 + water (O) | -50.9 |